**Computed bonds broken and formed (gas phase, 298.15 K, bond dissociation enthalpies in kcal/mol, ±0.5 kcal/mol)**

CCC#CCOC(C)=O + ClCl -> Cl + CCC#CCOC(=O)CCl: ΔH -22.8 kcal/mol
  broken: H-C in CCC#CCOC(C)=O 98.6, Cl-Cl in ClCl 57.8
  formed: H-Cl in Cl 103.0, C-Cl in CCC#CCOC(=O)CCl 76.2